Effects of one substituent (computed, isolated molecules, 298.15 K, machine-learned potential, ±0.5 kcal/mol)

**Bond dissociation enthalpy**

substituent,molecule,product,bond dissociation enthalpy (kcal/mol)
bromo,CN(C)CC#CCBr,CN(C)[CH]C#CCBr + [H],79.4
methylsulfonyl,CN(C)CC#CCS(C)(=O)=O,CN(C)[CH]C#CCS(C)(=O)=O + [H],80.1
hydroxy,CN(C)CC#CCO,CN(C)[CH]C#CCO + [H],80.3
acetamido,CC(=O)NCC#CCN(C)C,CC(=O)NCC#C[CH]N(C)C + [H],80.9
carbamoyl,CN(C)CC#CCC(N)=O,CN(C)[CH]C#CCC(N)=O + [H],81.0
methylthio,CSCC#CCN(C)C,CSCC#C[CH]N(C)C + [H],81.1
acetyl,CC(=O)CC#CCN(C)C,CC(=O)CC#C[CH]N(C)C + [H],81.2
benzyl,CN(C)CC#CCCc1ccccc1,CN(C)[CH]C#CCCc1ccccc1 + [H],81.2
trifluoromethyl,CN(C)CC#CCC(F)(F)F,CN(C)[CH]C#CCC(F)(F)F + [H],81.2
dimethylamino,CN(C)CC#CCN(C)C,CN(C)[CH]C#CCN(C)C + [H],81.3
aminomethyl,CN(C)CC#CCCN,CN(C)[CH]C#CCCN + [H],81.7
vinyl,C=CCC#CCN(C)C,C=CCC#C[CH]N(C)C + [H],81.7

**Deprotonation enthalpy**

substituent,molecule,product,deprotonation enthalpy (kcal/mol)
nitro,N#CN1CCC([N+](=O)[O-])C1,N#CN1CC[C-]([N+](=O)[O-])C1,340.7
formyl,N#CN1CCC(C=O)C1,N#CN1CC[C-](C=O)C1,349.1
acetyl,CC(=O)C1CCN(C#N)C1,CC(=O)[C-]1CCN(C#N)C1,352.9
methylsulfonyl,CS(=O)(=O)C1CCN(C#N)C1,CS(=O)(=O)[C-]1CCN(C#N)C1,353.0
carboxy,N#CN1CCC(C(=O)O)C1,N#CN1CC[C-](C(=O)O)C1,353.3
methoxycarbonyl,COC(=O)C1CCN(C#N)C1,COC(=O)[C-]1CCN(C#N)C1,356.6
cyano,N#CC1CCN(C#N)C1,N#C[C-]1CCN(C#N)C1,357.2
carbamoyl,N#CN1CCC(C(N)=O)C1,N#CN1CC[C-](C(N)=O)C1,360.0

**Hydrogenation of the C=O bond with [H][H]**

substituent,molecule,product,reaction enthalpy (kcal/mol)
methoxy,COCC(=O)CN(C)C,COCC(O)CN(C)C,-19.3
bromo,CN(C)CC(=O)CBr,CN(C)CC(O)CBr,-19.3
trifluoromethyl,CN(C)CC(=O)CC(F)(F)F,CN(C)CC(O)CC(F)(F)F,-19.2
nitrosooxy,CN(C)CC(=O)CON=O,CN(C)CC(O)CON=O,-18.6
dimethylamino,CN(C)CC(=O)CN(C)C,CN(C)CC(O)CN(C)C,-17.5
diazomethyl,CN(C)CC(=O)CC=[N+]=[N-],CN(C)CC(O)CC=[N+]=[N-],-17.1
acetoxy,CC(=O)OCC(=O)CN(C)C,CC(=O)OCC(O)CN(C)C,-16.8
phenyl,CN(C)CC(=O)Cc1ccccc1,CN(C)CC(O)Cc1ccccc1,-16.7
aminomethyl,CN(C)CC(=O)CCN,CN(C)CC(O)CCN,-16.6
cyclopropyl,CN(C)CC(=O)CC1CC1,CN(C)CC(O)CC1CC1,-16.4
methylthio,CSCC(=O)CN(C)C,CSCC(O)CN(C)C,-16.3
hydroxymethyl,CN(C)CC(=O)CCO,CN(C)CC(O)CCO,-16.1